Computed enthalpies of isomers (gas phase, 298.15 K)

**C4H10BrOP (±1.4 kJ/mol)**

isomer: ΔH relative to the lowest isomer listed (kJ/mol)
CP(C)C[C@@H](O)Br: 0.0
CP(C)[C@@H](Br)CO: 12.2

**C12H10O (±2 kJ/mol)**

C#CCC(=C=O)c1ccc(C)cc1: 0.0
C#CCCC(=C=O)c1ccccc1: 1.6
C#CC(=C=O)CCc1ccccc1: 1.7
C#CCC(=C=O)Cc1ccccc1: 13.9
C#C[C@@H]1C=C(Oc2ccccc2)C1: 96.3
CC#CC#CCOc1ccccc1: 106.5
C#CC=C=Cc1ccc(OC)cc1: 115.1
C#CCC#CCOc1ccccc1: 148.3
CC#CC1=C[C@@H]1Oc1ccccc1: 162.4
C#CCCC#COc1ccccc1: 164.9
CC#C[C@@H]1C=C1Oc1ccccc1: 198.2
C#CC[C@@H]1C=C1Oc1ccccc1: 214.1

**C7H16O2 (±0.8 kJ/mol)**

CC(C)C[C@@H](O)[C@@H](C)O: 0.0
CC(C)C[C@@H](O)[C@H](C)O: 1.8

**C6H10OSi (±0.8 kJ/mol)**

CC#C[C@@H](O)/C=C/[SiH3]: 0.0
CC#C[C@@H](O)/C=C\[SiH3]: 4.4

**C10H15FN2O4 (±3 kJ/mol)**

N[C@@H](F)N(O)c1cc(O)ccc1OCCCO: 0.0
CO/C(=C/[C@@H]1CNC[C@](F)([N+](=O)[O-])C1)C(C)=O: 164.8

**C5H8N4O2 (±0.9 kJ/mol)**

OCCc1n[nH]c(/C=N\O)n1: 0.0
OCCc1n[nH]c(/C=N/O)n1: 4.8

**C10H19NO2 (±1 kJ/mol)**

CN(C)COC(=O)/C=C/C(C)(C)C: 0.0
CN(C)COC(=O)/C=C\C(C)(C)C: 23.3

**C21H18N2O (±1.4 kJ/mol)**

Nc1ccccc1/C=C(\NC(=O)c1ccccc1)c1ccccc1: 0.0
Nc1ccccc1/C=C(/NC(=O)c1ccccc1)c1ccccc1: 8.1